Conformers, computed (gas phase, atoms numbered as in the SMILES, hydrogens last, ±0.004 eV)

**O=S(=O)(Nc1ccccc1)[C@H]1Cc2ccccc2[C@H](Br)N1**

conformer: shape, ΔE (eV)
- 1: O1-S2-N4-C5 -43°; S2-N4-C5-C6 53°; O1-S2-C11-C12 56°, 0.000
- 2: O1-S2-N4-C5 -179°; S2-N4-C5-C6 -58°; O1-S2-C11-C12 59°, 0.027
- 3: O1-S2-N4-C5 -172°; S2-N4-C5-C6 117°; O1-S2-C11-C12 -164°, 0.032
- 4: O1-S2-N4-C5 -50°; S2-N4-C5-C6 -119°; O1-S2-C11-C12 -72°, 0.033
- 5: O1-S2-N4-C5 -164°; S2-N4-C5-C6 -43°; O1-S2-C11-C12 -59°, 0.051

**O=S(=O)(Nc1ccccc1)[C@H]1Cc2ccccc2[C@@H](Br)N1**

- 1: O1-S2-N4-C5 -34°; S2-N4-C5-C6 48°; O1-S2-C11-C12 71°; hydrogen bond N21-H···O3 2.22 Å, 0.000
- 2: O1-S2-N4-C5 -168°; S2-N4-C5-C6 115°; O1-S2-C11-C12 -69°, 0.191
- 3: O1-S2-N4-C5 -165°; S2-N4-C5-C6 -49°; O1-S2-C11-C12 -53°, 0.221

**C#CCNC(=O)Cc1ccc(Cl)cc1**

- 1: C2-C3-N4-C5 169°; C3-N4-C5-O6 0°; N4-C5-C7-C8 -5°; C5-C7-C8-C9 -87°, 0.000
- 2: C2-C3-N4-C5 -152°; C3-N4-C5-O6 -1°; N4-C5-C7-C8 8°; C5-C7-C8-C9 -88°, 0.004
- 3: C2-C3-N4-C5 143°; C3-N4-C5-O6 2°; N4-C5-C7-C8 -1°; C5-C7-C8-C9 88°, 0.005
- 4: C2-C3-N4-C5 -179°; C3-N4-C5-O6 -6°; N4-C5-C7-C8 -95°; C5-C7-C8-C9 -61°, 0.039

**OCC[C@H]1CC[C@H]1C1CC1**

- 1: H11-O1-C2-C3 -64°; O1-C2-C3-C4 -63°; C2-C3-C4-C5 178°; C6-C7-C8-C9 -162°, 0.000
- 2: H11-O1-C2-C3 -178°; O1-C2-C3-C4 65°; C2-C3-C4-C5 77°; C6-C7-C8-C9 -166°, 0.004
- 3: H11-O1-C2-C3 63°; O1-C2-C3-C4 63°; C2-C3-C4-C5 78°; C6-C7-C8-C9 -97°, 0.006
- 4: H11-O1-C2-C3 -60°; O1-C2-C3-C4 -179°; C2-C3-C4-C5 -180°; C6-C7-C8-C9 -90°, 0.007
- 5: H11-O1-C2-C3 -180°; O1-C2-C3-C4 -66°; C2-C3-C4-C5 -179°; C6-C7-C8-C9 -50°, 0.028

**OCC[C@H]1CC[C@@H]1C1CC1**

- 1: H11-O1-C2-C3 -61°; O1-C2-C3-C4 67°; C2-C3-C4-C5 175°; C6-C7-C8-C9 146°, 0.000
- 2: H11-O1-C2-C3 58°; O1-C2-C3-C4 -68°; C2-C3-C4-C5 72°; C6-C7-C8-C9 93°, 0.038
- 3: H11-O1-C2-C3 60°; O1-C2-C3-C4 178°; C2-C3-C4-C5 -176°; C6-C7-C8-C9 154°, 0.044
- 4: H11-O1-C2-C3 -61°; O1-C2-C3-C4 -176°; C2-C3-C4-C5 -177°; C6-C7-C8-C9 153°, 0.051
- 5: H11-O1-C2-C3 -179°; O1-C2-C3-C4 64°; C2-C3-C4-C5 68°; C6-C7-C8-C9 -36°, 0.057

**CCc1ccccc1CNc1ncn[nH]1**

- 1: C1-C2-C3-C4 -77°; C7-C8-C9-N10 121°; C8-C9-N10-C11 -67°; C9-N10-C11-N12 -149°, 0.000
- 2: C1-C2-C3-C4 -90°; C7-C8-C9-N10 -115°; C8-C9-N10-C11 68°; C9-N10-C11-N12 144°, 0.025
- 3: C1-C2-C3-C4 -102°; C7-C8-C9-N10 -42°; C8-C9-N10-C11 -72°; C9-N10-C11-N12 -148°, 0.026
- 4: C1-C2-C3-C4 6°; C7-C8-C9-N10 116°; C8-C9-N10-C11 -70°; C9-N10-C11-N12 -147°, 0.040
- 5: C1-C2-C3-C4 -89°; C7-C8-C9-N10 -101°; C8-C9-N10-C11 178°; C9-N10-C11-N12 14°, 0.045